A relaxed molecule, calculated positions (Å). Atoms in the order of the SMILES, hydrogens last

## CC(=O)CC/C=C/[N+](=O)[O-]

atom x y z
C1 1.747 1.941 1.197
C2 0.786 0.784 1.186
O3 -0.324 0.860 1.666
C4 1.286 -0.500 0.551
C5 0.160 -1.484 0.247
C6 -0.649 -1.029 -0.924
C7 -1.880 -0.547 -0.816
N8 -2.605 -0.102 -1.999
O9 -2.049 -0.136 -3.087
O10 -3.751 0.283 -1.807
H11 2.730 1.619 1.536
H12 1.861 2.316 0.179
H13 1.368 2.734 1.834
H14 1.998 -0.943 1.254
H15 1.861 -0.258 -0.345
H16 -0.472 -1.583 1.128
H17 0.589 -2.461 0.023
H18 -0.204 -1.067 -1.910
H19 -2.450 -0.425 0.090